Computed conformers (gas phase, atoms numbered as in the SMILES, hydrogens last, machine-learned potential, ±0.4 kJ/mol)

**O=C/C(O)=C\C(=O)Cc1ccc(F)cc1**

{"conformer": "1", "shape": "O1-C2-C3-O4 1°; C2-C3-O4-H17 -1°; C3-C5-C6-O7 7°; C5-C6-C8-C9 -67°; C6-C8-C9-C10 -63°; hydrogen bond O4-H···O1 1.98 Å", "energy_above_the_lowest_kj_per_mol": 0.0}
{"conformer": "2", "shape": "O1-C2-C3-O4 0°; C2-C3-O4-H17 0°; C3-C5-C6-O7 -3°; C5-C6-C8-C9 67°; C6-C8-C9-C10 65°; hydrogen bond O4-H···O1 1.98 Å", "energy_above_the_lowest_kj_per_mol": 0.0}
{"conformer": "3", "shape": "O1-C2-C3-O4 -1°; C2-C3-O4-H17 1°; C3-C5-C6-O7 -9°; C5-C6-C8-C9 -175°; C6-C8-C9-C10 -75°; hydrogen bond O4-H···O1 1.98 Å", "energy_above_the_lowest_kj_per_mol": 3.7}

**C=C/C=C(/C(=O)CC=C)C(C)C**

{"conformer": "1", "shape": "C1-C2-C3-C4 -179°; C3-C4-C5-O6 -167°; C4-C5-C7-C8 -86°; C5-C7-C8-C9 -4°; C3-C4-C10-C11 107°", "energy_above_the_lowest_kj_per_mol": 0.0}
{"conformer": "2", "shape": "C1-C2-C3-C4 180°; C3-C4-C5-O6 -177°; C4-C5-C7-C8 175°; C5-C7-C8-C9 -128°; C3-C4-C10-C11 -63°", "energy_above_the_lowest_kj_per_mol": 1.3}
{"conformer": "3", "shape": "C1-C2-C3-C4 180°; C3-C4-C5-O6 171°; C4-C5-C7-C8 -71°; C5-C7-C8-C9 -108°; C3-C4-C10-C11 -65°", "energy_above_the_lowest_kj_per_mol": 2.4}
{"conformer": "4", "shape": "C1-C2-C3-C4 179°; C3-C4-C5-O6 171°; C4-C5-C7-C8 84°; C5-C7-C8-C9 5°; C3-C4-C10-C11 -65°", "energy_above_the_lowest_kj_per_mol": 3.8}

**C=C/C=C(\C(=O)CC=C)C(C)C**

{"conformer": "1", "shape": "C1-C2-C3-C4 -178°; C3-C4-C5-O6 -107°; C4-C5-C7-C8 175°; C5-C7-C8-C9 -126°; C3-C4-C10-C11 -129°", "energy_above_the_lowest_kj_per_mol": 0.0}
{"conformer": "2", "shape": "C1-C2-C3-C4 179°; C3-C4-C5-O6 116°; C4-C5-C7-C8 -76°; C5-C7-C8-C9 111°; C3-C4-C10-C11 24°", "energy_above_the_lowest_kj_per_mol": 1.2}
{"conformer": "3", "shape": "C1-C2-C3-C4 178°; C3-C4-C5-O6 101°; C4-C5-C7-C8 176°; C5-C7-C8-C9 -127°; C3-C4-C10-C11 -110°", "energy_above_the_lowest_kj_per_mol": 1.2}
{"conformer": "4", "shape": "C1-C2-C3-C4 -180°; C3-C4-C5-O6 -129°; C4-C5-C7-C8 28°; C5-C7-C8-C9 -128°; C3-C4-C10-C11 6°", "energy_above_the_lowest_kj_per_mol": 1.8}
{"conformer": "5", "shape": "C1-C2-C3-C4 -178°; C3-C4-C5-O6 -60°; C4-C5-C7-C8 -60°; C5-C7-C8-C9 -113°; C3-C4-C10-C11 138°", "energy_above_the_lowest_kj_per_mol": 4.1}

**CC(=O)OCC(=O)Cc1ccc(F)cc1**

{"conformer": "1", "shape": "C1-C2-O4-C5 173°; C2-O4-C5-C6 -71°; O4-C5-C6-O7 -5°; C5-C6-C8-C9 -62°; C6-C8-C9-C10 133°", "energy_above_the_lowest_kj_per_mol": 0.0}
{"conformer": "2", "shape": "C1-C2-O4-C5 176°; C2-O4-C5-C6 -69°; O4-C5-C6-O7 -15°; C5-C6-C8-C9 49°; C6-C8-C9-C10 -106°", "energy_above_the_lowest_kj_per_mol": 0.2}
{"conformer": "3", "shape": "C1-C2-O4-C5 174°; C2-O4-C5-C6 -69°; O4-C5-C6-O7 -12°; C5-C6-C8-C9 162°; C6-C8-C9-C10 67°", "energy_above_the_lowest_kj_per_mol": 2.5}
{"conformer": "4", "shape": "C1-C2-O4-C5 177°; C2-O4-C5-C6 70°; O4-C5-C6-O7 -162°; C5-C6-C8-C9 70°; C6-C8-C9-C10 67°", "energy_above_the_lowest_kj_per_mol": 2.9}
{"conformer": "5", "shape": "C1-C2-O4-C5 -176°; C2-O4-C5-C6 -93°; O4-C5-C6-O7 -139°; C5-C6-C8-C9 -76°; C6-C8-C9-C10 -48°", "energy_above_the_lowest_kj_per_mol": 2.9}

**CC#CC/C(=N/C)C(=O)O**

{"conformer": "1", "shape": "C3-C4-C5-N6 -124°; C4-C5-C8-O9 -135°; C5-C8-O10-H19 -178°", "energy_above_the_lowest_kj_per_mol": 0.0}
{"conformer": "2", "shape": "C3-C4-C5-N6 -125°; C4-C5-C8-O9 -136°; C5-C8-O10-H19 -179°", "energy_above_the_lowest_kj_per_mol": 0.0}
{"conformer": "3", "shape": "C3-C4-C5-N6 123°; C4-C5-C8-O9 137°; C5-C8-O10-H19 179°", "energy_above_the_lowest_kj_per_mol": 0.1}
{"conformer": "4", "shape": "C3-C4-C5-N6 -127°; C4-C5-C8-O9 56°; C5-C8-O10-H19 178°", "energy_above_the_lowest_kj_per_mol": 2.1}
{"conformer": "5", "shape": "C3-C4-C5-N6 -127°; C4-C5-C8-O9 58°; C5-C8-O10-H19 178°", "energy_above_the_lowest_kj_per_mol": 2.1}

**CC#CC/C(=N\C)C(=O)O**

{"conformer": "1", "shape": "C3-C4-C5-N6 -65°; C4-C5-C8-O9 2°; C5-C8-O10-H19 0°; hydrogen bond O10-H···N6 1.95 Å", "energy_above_the_lowest_kj_per_mol": 0.0}
{"conformer": "2", "shape": "C3-C4-C5-N6 65°; C4-C5-C8-O9 -1°; C5-C8-O10-H19 0°; hydrogen bond O10-H···N6 1.95 Å", "energy_above_the_lowest_kj_per_mol": 0.0}